**Deprotonation enthalpies (calculated, isolated molecules, 298.15 K, ±2 kJ/mol)**

CCOC(=O)C(N)C=O

| ion formed | atom | deprotonation enthalpy (kJ/mol) |
| --- | --- | --- |
| CCOC(=O)[C-](N)C=O | C | 1418.3 |
| CCOC(=O)C([NH-])C=O | N | 1570.7 |

C=CCC=NC[N+](=O)[O-]

| ion formed | atom | deprotonation enthalpy (kJ/mol) |
| --- | --- | --- |
| C=CCC=N[CH-][N+](=O)[O-] | C | 1429.3 |